Calculated enthalpies of isomers (isolated molecules, 298.15 K)

C11H17NO4 (±0.3 kcal/mol):

isomer: enthalpy above the lowest of these (kcal/mol)
C#C[C@]1(OC)N[C@](CC)(C(=O)OC)[C@H](C)O1: 0.0
C#C[C@]1(OC)N[C@@](CC)(C(=O)OC)[C@H](C)O1: 0.3
C#C[C@]1(OC)N[C@](CC)(C(=O)OC)[C@@H](C)O1: 0.6
C#C[C@]1(OC)N[C@@](CC)(C(=O)OC)[C@@H](C)O1: 1.5

C6H11NO2 (±0.19 kcal/mol):

CC(=O)N/C=C(/C)CO: 0.0
CC(=O)N/C=C(\C)CO: 0.7

C13H23N6O2P (±0.3 kcal/mol):

COC(=O)C[P@](C)[C@]1(/N=C(\C)c2nnn[nH]2)CC[C@@H](CN)C1: 0.0
COC(=O)C[P@](C)[C@@]1(/N=C(\C)c2nnn[nH]2)CC[C@H](CN)C1: 1.6
COC(=O)C[P@](C)[C@]1(/N=C(\C)c2nnn[nH]2)CC[C@H](CN)C1: 1.9
COC(=O)C[P@](C)[C@@]1(/N=C(/C)c2nnn[nH]2)CC[C@H](CN)C1: 3.7

C13H19N3O3 (±0.3 kcal/mol):

O=C(O)Nc1occc1N[C@H]1C[C@H]2CCCC[C@@H]2N1: 0.0
O=C(O)Nc1occc1N[C@H]1C[C@@H]2CCCC[C@H]2N1: 0.9
O=C(O)Nc1occc1N[C@H]1C[C@H]2CCCC[C@H]2N1: 1.0
O=C(O)Nc1occc1N[C@H]1C[C@@H]2CCCC[C@@H]2N1: 1.4

C11H18N2O2S (±0.3 kcal/mol):

C[C@H]1[C@H](NO)COCC[C@@H]1Nc1ccsc1: 0.0
C[C@@H]1[C@H](NO)COCC[C@@H]1Nc1ccsc1: 0.8
C[C@H]1[C@@H](NO)COCC[C@@H]1Nc1ccsc1: 0.9
C[C@H]1[C@H](NO)COCC[C@H]1Nc1ccsc1: 0.9

C9H18O2 (±0.5 kcal/mol):

CC(C)(C)CCCCC(=O)O: 0.0
CC(=O)OCCCCC(C)C: 9.6
COC(=O)CCCC(C)(C)C: 10.0

C11H12N2 (±0.2 kcal/mol):

C=C/C=C/C=N/c1ccc(N)cc1: 0.0
C=C/C=C/C=N\c1ccc(N)cc1: 3.4
C=C/C=C\C=N\c1ccc(N)cc1: 4.0
C=C/C=C\C=N/c1ccc(N)cc1: 5.1

C14H14N4O4 (±0.3 kcal/mol):

NC[C@]1(C(=O)c2ncno2)CO[C@@H]1NC(=O)c1ccccc1: 0.0
NC[C@]1(C(=O)c2ncno2)CO[C@H]1NC(=O)c1ccccc1: 0.6